## Computed enthalpies of homolysis (gas phase, 298.15 K, ±0.5 kcal/mol)

### COC(=O)CC=CCCl

bond,radicals formed,enthalpy of homolysis (kcal/mol)
C-Cl,[CH2]C=CCC(=O)OC + [Cl],69.9
C-C,CO[C]=O + [CH2]C=CCCl,78.3
C-H,COC(=O)[CH]C=CCCl + [H],81.5
C-H,COC(=O)CC=C[CH]Cl + [H],84.6
C-O,[CH3] + [O]C(=O)CC=CCCl,88.2
C-C,[CH2]C(=O)OC + [CH]=CCCl,97.7
C-H,[CH2]OC(=O)CC=CCCl + [H],99.6
C-C,[CH]=CCC(=O)OC + [CH2]Cl,99.8
C-O,C[O] + O=[C]CC=CCCl,100.4
C-H,COC(=O)CC=[C]CCl + [H],109.2
C-H,COC(=O)C[C]=CCCl + [H],110.8

### COC(=O)CC=CCF

bond,radicals formed,enthalpy of homolysis (kcal/mol)
C-C,CO[C]=O + [CH2]C=CCF,78.7
C-H,COC(=O)[CH]C=CCF + [H],81.8
C-H,COC(=O)CC=C[CH]F + [H],85.1
C-O,[CH3] + [O]C(=O)CC=CCF,88.2
C-C,[CH2]C(=O)OC + [CH]=CCF,97.5
C-F,[CH2]C=CCC(=O)OC + [F],97.5
C-H,[CH2]OC(=O)CC=CCF + [H],99.6
C-O,C[O] + O=[C]CC=CCF,100.4
C-C,[CH]=CCC(=O)OC + [CH2]F,102.6
C-H,COC(=O)CC=[C]CF + [H],110.5
C-H,COC(=O)C[C]=CCF + [H],110.5

### COC(=O)CC=CCN[N+](=O)[O-]

bond,radicals formed,enthalpy of homolysis (kcal/mol)
N-N,COC(=O)CC=CC[NH] + O=[N+][O-],53.1
C-N,[CH2]C=CCC(=O)OC + [NH][N+](=O)[O-],77.8
C-C,CO[C]=O + [CH2]C=CCN[N+](=O)[O-],80.3
C-H,COC(=O)CC=C[CH]N[N+](=O)[O-] + [H],83.2
C-H,COC(=O)[CH]C=CCN[N+](=O)[O-] + [H],83.3
C-O,[CH3] + [O]C(=O)CC=CCN[N+](=O)[O-],89.8
C-C,[CH]=CCC(=O)OC + [CH2]N[N+](=O)[O-],96.9
C-C,[CH2]C(=O)OC + [CH]=CCN[N+](=O)[O-],98.7
C-H,[CH2]OC(=O)CC=CCN[N+](=O)[O-] + [H],100.8
C-O,C[O] + O=[C]CC=CCN[N+](=O)[O-],101.9
N-H,COC(=O)CC=CC[N][N+](=O)[O-] + [H],102.3
C-H,COC(=O)C[C]=CCN[N+](=O)[O-] + [H],108.1
C-H,COC(=O)CC=[C]CN[N+](=O)[O-] + [H],109.9